# Conformers, calculated (gas phase, atoms numbered as in the SMILES, hydrogens last, from a machine-learned potential, ±0.1 kcal/mol)

## CC(=O)NC[C@H](CC=O)C(=O)O

| conformer | shape | energy above the lowest (kcal/mol) |
| --- | --- | --- |
| 1 | C1-C2-N4-C5 173°; C2-N4-C5-C6 -87°; N4-C5-C6-C7 69°; C5-C6-C7-C8 -79°; C6-C7-C8-O9 -14° | 0.00 |
| 2 | C1-C2-N4-C5 -180°; C2-N4-C5-C6 -92°; N4-C5-C6-C7 61°; C5-C6-C7-C8 66°; C6-C7-C8-O9 22° | 0.01 |
| 3 | C1-C2-N4-C5 -174°; C2-N4-C5-C6 77°; N4-C5-C6-C7 -165°; C5-C6-C7-C8 -69°; C6-C7-C8-O9 -5° | 1.04 |
| 4 | C1-C2-N4-C5 -176°; C2-N4-C5-C6 76°; N4-C5-C6-C7 -160°; C5-C6-C7-C8 -66°; C6-C7-C8-O9 -2° | 2.12 |
| 5 | C1-C2-N4-C5 172°; C2-N4-C5-C6 93°; N4-C5-C6-C7 -63°; C5-C6-C7-C8 -63°; C6-C7-C8-O9 -17° | 3.02 |

## CC(=O)NC[C@H](CC=O)C(C)(C)C

| conformer | shape | energy above the lowest (kcal/mol) |
| --- | --- | --- |
| 1 | C1-C2-N4-C5 -178°; C2-N4-C5-C6 104°; N4-C5-C6-C7 -46°; C5-C6-C7-C8 87°; C6-C7-C8-O9 2° | 0.00 |
| 2 | C1-C2-N4-C5 -174°; C2-N4-C5-C6 102°; N4-C5-C6-C7 -49°; C5-C6-C7-C8 88°; C6-C7-C8-O9 1° | 0.15 |
| 3 | C1-C2-N4-C5 176°; C2-N4-C5-C6 -78°; N4-C5-C6-C7 -60°; C5-C6-C7-C8 73°; C6-C7-C8-O9 -129° | 0.69 |
| 4 | C1-C2-N4-C5 178°; C2-N4-C5-C6 -81°; N4-C5-C6-C7 -47°; C5-C6-C7-C8 -51°; C6-C7-C8-O9 68°; hydrogen bond N4-H···O9 2.27 Å | 1.40 |

## CC(=O)NC[C@H](CC=O)C(C)C

| conformer | shape | energy above the lowest (kcal/mol) |
| --- | --- | --- |
| 1 | C1-C2-N4-C5 179°; C2-N4-C5-C6 -102°; N4-C5-C6-C7 -170°; C5-C6-C7-C8 74°; C6-C7-C8-O9 3° | 0.00 |
| 2 | C1-C2-N4-C5 -178°; C2-N4-C5-C6 -93°; N4-C5-C6-C7 68°; C5-C6-C7-C8 61°; C6-C7-C8-O9 22° | 0.21 |
| 3 | C1-C2-N4-C5 175°; C2-N4-C5-C6 161°; N4-C5-C6-C7 -54°; C5-C6-C7-C8 91°; C6-C7-C8-O9 -7°; hydrogen bond N4-H···O9 2.14 Å | 0.80 |
| 4 | C1-C2-N4-C5 178°; C2-N4-C5-C6 -79°; N4-C5-C6-C7 -58°; C5-C6-C7-C8 68°; C6-C7-C8-O9 -130° | 0.85 |
| 5 | C1-C2-N4-C5 -177°; C2-N4-C5-C6 -92°; N4-C5-C6-C7 62°; C5-C6-C7-C8 65°; C6-C7-C8-O9 20° | 1.39 |

## CC(=O)NC[C@H](CC=O)c1ccncc1

| conformer | shape | energy above the lowest (kcal/mol) |
| --- | --- | --- |
| 1 | C1-C2-N4-C5 -176°; C2-N4-C5-C6 -94°; N4-C5-C6-C7 64°; C5-C6-C7-C8 67°; C6-C7-C8-O9 18° | 0.00 |
| 2 | C1-C2-N4-C5 -178°; C2-N4-C5-C6 -97°; N4-C5-C6-C7 62°; C5-C6-C7-C8 167°; C6-C7-C8-O9 -7° | 1.20 |
| 3 | C1-C2-N4-C5 -179°; C2-N4-C5-C6 -120°; N4-C5-C6-C7 -178°; C5-C6-C7-C8 72°; C6-C7-C8-O9 5° | 1.29 |
| 4 | C1-C2-N4-C5 175°; C2-N4-C5-C6 -116°; N4-C5-C6-C7 176°; C5-C6-C7-C8 159°; C6-C7-C8-O9 -12° | 1.53 |

## CC(=O)NCCCC=O

| conformer | shape | energy above the lowest (kcal/mol) |
| --- | --- | --- |
| 1 | C1-C2-N4-C5 172°; C2-N4-C5-C6 -86°; N4-C5-C6-C7 68°; C5-C6-C7-C8 -81°; C6-C7-C8-O9 -14° | 0.00 |
| 2 | C1-C2-N4-C5 175°; C2-N4-C5-C6 92°; N4-C5-C6-C7 -63°; C5-C6-C7-C8 -65°; C6-C7-C8-O9 -20° | 0.42 |
| 3 | C1-C2-N4-C5 -177°; C2-N4-C5-C6 -92°; N4-C5-C6-C7 62°; C5-C6-C7-C8 65°; C6-C7-C8-O9 21° | 0.46 |
| 4 | C1-C2-N4-C5 176°; C2-N4-C5-C6 -78°; N4-C5-C6-C7 178°; C5-C6-C7-C8 71°; C6-C7-C8-O9 4° | 1.07 |
| 5 | C1-C2-N4-C5 -176°; C2-N4-C5-C6 -99°; N4-C5-C6-C7 63°; C5-C6-C7-C8 178°; C6-C7-C8-O9 0° | 1.14 |

## CC(=O)O[C@H](CBr)CC=O

| conformer | shape | energy above the lowest (kcal/mol) |
| --- | --- | --- |
| 1 | C1-C2-O4-C5 179°; C2-O4-C5-C6 -75°; O4-C5-C6-Br7 -60°; O4-C5-C8-C9 -169°; C5-C8-C9-O10 1° | 0.00 |
| 2 | C1-C2-O4-C5 179°; C2-O4-C5-C6 -156°; O4-C5-C6-Br7 -66°; O4-C5-C8-C9 -174°; C5-C8-C9-O10 1° | 0.16 |
| 3 | C1-C2-O4-C5 -177°; C2-O4-C5-C6 -79°; O4-C5-C6-Br7 -62°; O4-C5-C8-C9 -70°; C5-C8-C9-O10 -9° | 0.38 |
| 4 | C1-C2-O4-C5 -174°; C2-O4-C5-C6 -85°; O4-C5-C6-Br7 176°; O4-C5-C8-C9 -69°; C5-C8-C9-O10 -7° | 0.39 |
| 5 | C1-C2-O4-C5 177°; C2-O4-C5-C6 -157°; O4-C5-C6-Br7 65°; O4-C5-C8-C9 -171°; C5-C8-C9-O10 -2° | 0.85 |